## Bond dissociation enthalpy by substituent (computed, gas phase, 298.15 K, ±2 kJ/mol)

| substituent | molecule | product | bond dissociation enthalpy (kJ/mol) |
| --- | --- | --- | --- |
| dimethylamino | CN(C)CC(Cl)[Si](C)(C)C | CN(C)C[CH][Si](C)(C)C + [Cl] | 339 |
| 4-(trifluoromethyl)phenyl | C[Si](C)(C)C(Cl)Cc1ccc(C(F)(F)F)cc1 | C[Si](C)(C)[CH]Cc1ccc(C(F)(F)F)cc1 + [Cl] | 343 |
| 4-nitrophenyl | C[Si](C)(C)C(Cl)Cc1ccc([N+](=O)[O-])cc1 | C[Si](C)(C)[CH]Cc1ccc([N+](=O)[O-])cc1 + [Cl] | 343 |
| H | CC(Cl)[Si](C)(C)C | C[CH][Si](C)(C)C + [Cl] | 344 |
| 4-chlorophenyl | C[Si](C)(C)C(Cl)Cc1ccc(Cl)cc1 | C[Si](C)(C)[CH]Cc1ccc(Cl)cc1 + [Cl] | 344 |
| 4-aminophenyl | C[Si](C)(C)C(Cl)Cc1ccc(N)cc1 | C[Si](C)(C)[CH]Cc1ccc(N)cc1 + [Cl] | 345 |
| carbamoyl | C[Si](C)(C)C(Cl)CC(N)=O | C[Si](C)(C)[CH]CC(N)=O + [Cl] | 345 |
| methoxymethyl | COCCC(Cl)[Si](C)(C)C | COCC[CH][Si](C)(C)C + [Cl] | 346 |
| chloromethyl | C[Si](C)(C)C(Cl)CCCl | C[Si](C)(C)[CH]CCCl + [Cl] | 347 |
| methyl | CCC(Cl)[Si](C)(C)C | CC[CH][Si](C)(C)C + [Cl] | 347 |

| substituent | molecule | product | bond dissociation enthalpy (kJ/mol) |
| --- | --- | --- | --- |
| ethyl | CCC(NC(=O)c1ccccc1)C(C)C | CCC(NC(=O)c1[c]cccc1)C(C)C + [H] | 460 |
| H | CC(C)CNC(=O)c1ccccc1 | CC(C)CNC(=O)c1[c]cccc1 + [H] | 462 |
| cyclopropyl | CC(C)C(NC(=O)c1ccccc1)C1CC1 | CC(C)C(NC(=O)c1[c]cccc1)C1CC1 + [H] | 463 |
| methoxy | COC(NC(=O)c1ccccc1)C(C)C | COC(NC(=O)c1[c]cccc1)C(C)C + [H] | 463 |
| ethynyl | C#CC(NC(=O)c1ccccc1)C(C)C | C#CC(NC(=O)c1[c]cccc1)C(C)C + [H] | 463 |
| trifluoromethyl | CC(C)C(NC(=O)c1ccccc1)C(F)(F)F | CC(C)C(NC(=O)c1[c]cccc1)C(F)(F)F + [H] | 464 |
| carbamoyl | CC(C)C(NC(=O)c1ccccc1)C(N)=O | CC(C)C(NC(=O)c1[c]cccc1)C(N)=O + [H] | 464 |
| hydroxy | CC(C)C(O)NC(=O)c1ccccc1 | CC(C)C(O)NC(=O)c1[c]cccc1 + [H] | 464 |
| nitro | CC(C)C(NC(=O)c1ccccc1)[N+](=O)[O-] | CC(C)C(NC(=O)c1[c]cccc1)[N+](=O)[O-] + [H] | 464 |
| methoxycarbonyl | COC(=O)C(NC(=O)c1ccccc1)C(C)C | COC(=O)C(NC(=O)c1[c]cccc1)C(C)C + [H] | 465 |
| formyl | CC(C)C(C=O)NC(=O)c1ccccc1 | CC(C)C(C=O)NC(=O)c1[c]cccc1 + [H] | 465 |
| dimethylamino | CC(C)C(NC(=O)c1ccccc1)N(C)C | CC(C)C(NC(=O)c1[c]cccc1)N(C)C + [H] | 474 |

| substituent | molecule | product | bond dissociation enthalpy (kJ/mol) |
| --- | --- | --- | --- |
| vinyl | C=CCC(OC)(OC)C(=O)OC | C=C[CH]C(OC)(OC)C(=O)OC + [H] | 358 |
| ethynyl | C#CCC(OC)(OC)C(=O)OC | C#C[CH]C(OC)(OC)C(=O)OC + [H] | 379 |
| methylthio | COC(=O)C(CSC)(OC)OC | COC(=O)C([CH]SC)(OC)OC + [H] | 389 |
| trimethylsilyl | COC(=O)C(C[Si](C)(C)C)(OC)OC | COC(=O)C([CH][Si](C)(C)C)(OC)OC + [H] | 414 |
| acetoxy | COC(=O)C(COC(C)=O)(OC)OC | COC(=O)C([CH]OC(C)=O)(OC)OC + [H] | 419 |
| H | COC(=O)C(C)(OC)OC | [CH2]C(OC)(OC)C(=O)OC + [H] | 431 |